# Tautomers, computed (isolated molecules, 298.15 K, machine-learned potential, ±0.02 eV)

{"tautomer_a": "CC(=O)CN=CCN", "tautomer_b": "C=C(O)CN=CCN", "delta_h_a_to_b_ev": 0.471, "delta_g_a_to_b_ev": 0.513, "b_at_equilibrium": "<1"}
{"tautomer_a": "CC(=O)CN=CCN", "tautomer_b": "CC(O)=CN=CCN", "delta_h_a_to_b_ev": 0.048, "delta_g_a_to_b_ev": 0.089, "b_at_equilibrium": 3}
{"tautomer_a": "CC(=O)CN=CCc1ccccc1", "tautomer_b": "CC(O)=CN=CCc1ccccc1", "delta_h_a_to_b_ev": 0.045, "delta_g_a_to_b_ev": 0.071, "b_at_equilibrium": 6}
{"tautomer_a": "CC(=O)CN=CCc1ccccc1", "tautomer_b": "C=C(O)CN=CCc1ccccc1", "delta_h_a_to_b_ev": 0.437, "delta_g_a_to_b_ev": 0.463, "b_at_equilibrium": "<1"}
{"tautomer_a": "CC(=O)CN=CN(C)C", "tautomer_b": "CC(O)=CN=CN(C)C", "delta_h_a_to_b_ev": 0.079, "delta_g_a_to_b_ev": 0.106, "b_at_equilibrium": 2}
{"tautomer_a": "CC(=O)CN=CN(C)C", "tautomer_b": "C=C(O)CN=CN(C)C", "delta_h_a_to_b_ev": 0.427, "delta_g_a_to_b_ev": 0.460, "b_at_equilibrium": "<1"}
{"tautomer_a": "CC(=O)CN=COC(C)=O", "tautomer_b": "C=C(O)OC=NC=C(C)O", "delta_h_a_to_b_ev": 1.093, "delta_g_a_to_b_ev": 1.152, "b_at_equilibrium": "<1"}
{"tautomer_a": "CC(=O)CN=COC(C)=O", "tautomer_b": "C=C(O)OC=NCC(C)=O", "delta_h_a_to_b_ev": 0.956, "delta_g_a_to_b_ev": 0.993, "b_at_equilibrium": "<1"}
{"tautomer_a": "CC(=O)CN=COC(C)=O", "tautomer_b": "C=C(O)CN=COC(=C)O", "delta_h_a_to_b_ev": 1.418, "delta_g_a_to_b_ev": 1.478, "b_at_equilibrium": "<1"}
{"tautomer_a": "CC(=O)CN=COC(C)=O", "tautomer_b": "C=C(O)CN=COC(C)=O", "delta_h_a_to_b_ev": 0.435, "delta_g_a_to_b_ev": 0.456, "b_at_equilibrium": "<1"}
{"tautomer_a": "CC(=O)NC=NCN", "tautomer_b": "CC(O)=NC=NCN", "delta_h_a_to_b_ev": 0.309, "delta_g_a_to_b_ev": 0.357, "b_at_equilibrium": "<1"}
{"tautomer_a": "CC(=O)NC=NCN", "tautomer_b": "CC(=O)N=CNCN", "delta_h_a_to_b_ev": 0.056, "delta_g_a_to_b_ev": 0.082, "b_at_equilibrium": 4}
{"tautomer_a": "CC(=O)NC=NCN", "tautomer_b": "C=C(O)N=CNCN", "delta_h_a_to_b_ev": 0.850, "delta_g_a_to_b_ev": 0.887, "b_at_equilibrium": "<1"}
{"tautomer_a": "CC(=O)NC=NCN(C)C", "tautomer_b": "CC(=O)N=CNCN(C)C", "delta_h_a_to_b_ev": 0.085, "delta_g_a_to_b_ev": 0.107, "b_at_equilibrium": 2}
{"tautomer_a": "CC(=O)NC=NCN(C)C", "tautomer_b": "C=C(O)NC=NCN(C)C", "delta_h_a_to_b_ev": 0.900, "delta_g_a_to_b_ev": 0.946, "b_at_equilibrium": "<1"}
{"tautomer_a": "CC(=O)NC=NCN(C)C", "tautomer_b": "C=C(O)N=CNCN(C)C", "delta_h_a_to_b_ev": 0.897, "delta_g_a_to_b_ev": 0.938, "b_at_equilibrium": "<1"}
{"tautomer_a": "CC(=O)NC=NCN(C)C", "tautomer_b": "CC(O)=NC=NCN(C)C", "delta_h_a_to_b_ev": 0.292, "delta_g_a_to_b_ev": 0.337, "b_at_equilibrium": "<1"}
{"tautomer_a": "CC(=O)OCN=CC1CC1", "tautomer_b": "C=C(O)OCN=CC1CC1", "delta_h_a_to_b_ev": 1.087, "delta_g_a_to_b_ev": 1.121, "b_at_equilibrium": "<1"}
{"tautomer_a": "CC(=O)OCN=CCC(=O)O", "tautomer_b": "C=C(O)OCN=CC=C(O)O", "delta_h_a_to_b_ev": 1.481, "delta_g_a_to_b_ev": 1.545, "b_at_equilibrium": "<1"}
{"tautomer_a": "CC(=O)OCN=CCC(=O)O", "tautomer_b": "C=C(O)OCNC=CC(=O)O", "delta_h_a_to_b_ev": 0.797, "delta_g_a_to_b_ev": 0.822, "b_at_equilibrium": "<1"}
{"tautomer_a": "CC(=O)OCN=CCC(=O)O", "tautomer_b": "C=C(O)OCN=CCC(=O)O", "delta_h_a_to_b_ev": 1.175, "delta_g_a_to_b_ev": 1.189, "b_at_equilibrium": "<1"}